# Reaction energies (calculated, gas phase, 298.15 K, ±3 kJ/mol)

reaction	reaction enthalpy (kJ/mol)	Gibbs energy of reaction (kJ/mol)
CS(=O)C1NC1[N+](=O)[O-] + ClCl = O=[N+]([O-])C1NC1S(=O)CCl + Cl	-99.9	-97.1
CS(=O)C1NC1[N+](=O)[O-] + 3 [H][H] = CS(=O)C1NC1N + 2 O	-459.7	-445.8
CSC1NC1C + OO = CC1NC1S(C)=O + O	-223.1	-215.5
CSC1NC1C + ClCl = CSC1NC1CCl + Cl	-115.6	-114.1
CSC1NC1CO = C=C1NC1SC + O	74.1	27.5
CSC1NC1CO + OO = CS(=O)C1NC1CO + O	-227.8	-218.3
C[Si](C)(C)C1NC1C(N)=O + C = CC1NC1[Si](C)(C)C + NC=O	45.4	34.5
C[Si](C)(C)C1NC1C(N)=O + ClCl = C[Si](C)(C)C1NC1(Cl)C(N)=O + Cl	-123.8	-120.2
C[Si](C)(C)C1NC1Cc1ccccc1 + C = CC1NC1[Si](C)(C)C + Cc1ccccc1	15.4	0.7
C[Si](C)(C)C1NC1Cc1ccccc1 + O[N+](=O)[O-] = C[Si](C)(C)C1NC1Cc1ccc([N+](=O)[O-])cc1 + O	-131.0	-124.8
C[Si](C)(C)C1NC1c1ccccc1 + ClCl = C[Si](C)(C)C1NC1c1cccc(Cl)c1 + Cl	-124.7	-121.6
C[Si](C)(C)C1NC1c1ccccc1 + O[N+](=O)[O-] = C[Si](C)(C)C1NC1c1cccc([N+](=O)[O-])c1 + O	-131.2	-123.8